Distorted molecules: calculated positions (Å) and forces (eV/Å, ±0.009); atoms in the order of the SMILES, hydrogens last

# N#CC[C@@H]1CC[C@H](CCl)C1

Energy above the relaxed shape: 0.663 eV

22
positions, forces
N -2.025 -0.812 3.551 -5.310 1.136 3.973
C -1.142 -0.966 2.902 5.980 -1.811 -4.819
C 0.009 -1.283 1.982 0.911 0.948 2.513
C -0.253 -0.928 0.567 -2.245 0.730 -0.298
C 0.907 -1.148 -0.354 -0.136 1.806 -0.393
C 0.467 -0.376 -1.626 2.268 -0.937 -0.296
C -0.368 0.757 -1.189 -1.586 1.912 1.330
C 0.152 2.143 -1.513 0.448 0.000 2.333
Cl 1.820 2.413 -0.805 -0.441 -0.068 -0.150
C -0.640 0.589 0.348 1.060 -2.515 -1.911
H 0.314 -2.340 2.105 -0.304 0.546 0.053
H 0.853 -0.633 2.391 -0.749 -0.899 -0.574
H -1.143 -1.539 0.266 0.691 0.357 -0.182
H 1.792 -0.647 0.056 -0.056 -0.149 0.052
H 1.119 -2.168 -0.502 0.329 -1.211 -0.356
H -0.077 -1.028 -2.262 -0.605 -0.680 -0.589
H 1.342 -0.042 -2.215 -0.341 -0.156 0.317
H -1.341 0.755 -1.679 -0.122 -0.216 -0.171
H 0.282 2.311 -2.520 0.230 0.213 -2.217
H -0.467 2.944 -1.098 0.066 -0.300 0.017
H 0.051 1.159 0.879 1.212 1.131 1.000
H -1.614 0.856 0.633 -1.298 0.163 0.369

# COC(=O)CC(O)(O)c1ccc(C#N)cc1

Energy above the relaxed shape: 0.469 eV

27
positions, forces
C 4.523 -1.248 1.412 -0.367 -0.777 0.162
O 3.448 -0.777 0.579 1.176 -0.133 -0.594
C 2.367 -0.468 1.225 -2.051 0.436 1.355
O 2.214 -0.598 2.440 0.292 0.192 -1.175
C 1.255 0.089 0.319 1.517 -0.458 -1.033
C -0.100 -0.439 0.706 -1.398 -0.398 0.096
O -0.487 -0.147 2.014 1.685 0.358 0.776
O -0.035 -1.837 0.568 0.912 -0.188 -0.671
C -1.170 0.131 -0.214 -0.726 0.362 -1.023
C -1.977 1.231 0.185 2.602 -0.890 3.090
C -2.881 1.762 -0.632 -2.280 0.873 -2.466
C -3.033 1.211 -1.943 -0.514 1.163 0.602
C -3.984 1.787 -2.851 -2.204 1.354 -1.793
N -4.782 2.272 -3.588 2.154 -1.314 1.951
C -2.258 0.162 -2.377 -0.413 -0.002 0.096
C -1.356 -0.398 -1.519 1.268 0.208 2.057
H 4.756 -0.512 2.148 0.083 0.505 0.510
H 4.181 -2.158 1.921 0.323 0.245 -0.201
H 5.394 -1.422 0.795 -0.202 -0.085 -0.298
H 1.268 1.183 0.368 -0.014 -0.175 0.058
H 1.497 -0.218 -0.744 -0.384 0.411 1.195
H 0.364 -0.256 2.535 -1.220 0.048 -0.432
H -0.836 -2.207 0.923 -0.473 -0.067 0.255
H -1.813 1.654 1.224 -0.281 -0.660 -1.460
H -3.539 2.593 -0.334 0.498 -0.494 -0.174
H -2.408 -0.247 -3.343 -0.058 -0.178 -0.723
H -0.727 -1.213 -1.817 0.075 -0.338 -0.159

# CCCC(=O)CBr

Energy above the relaxed shape: 4.785 eV

16
positions, forces
C 1.911 -0.224 -1.029 -1.555 4.930 5.645
C 0.555 0.637 -1.194 5.949 -5.956 -7.702
C -0.559 0.087 -0.597 -4.063 0.251 4.187
C -0.794 0.407 0.867 5.223 2.911 2.823
O -0.015 1.296 1.411 -3.577 -3.125 -1.667
C -1.602 -0.577 1.792 -4.366 11.803 -1.729
Br -0.816 -1.948 2.117 5.747 -10.756 1.708
H 2.144 -0.013 0.101 -0.121 -0.516 -1.434
H 1.679 -1.191 -0.989 -0.400 -3.983 -0.831
H 2.795 0.149 -1.440 0.899 0.178 -1.601
H 0.553 0.325 -2.475 -0.972 1.398 3.125
H 0.829 1.586 -1.193 0.225 4.294 0.638
H -0.874 -0.906 -0.555 0.769 -2.328 -1.165
H -1.408 0.521 -0.995 -2.165 1.075 -1.275
H -1.600 -0.036 2.777 -1.044 0.219 -1.263
H -2.556 -0.627 1.280 -0.549 -0.394 0.540

# C=C[C@@H](S/C=C\[S@](C)=O)S(C)(=O)=O

Energy above the relaxed shape: 0.229 eV

25
positions, forces
C 1.916 1.953 -1.947 -0.009 0.816 -0.424
C 2.221 0.683 -1.720 0.417 0.265 -0.068
C 1.538 -0.238 -0.789 0.412 -1.114 0.682
S 0.190 0.521 0.105 -0.107 0.916 -0.178
C -0.118 -0.603 1.379 0.633 -1.177 -0.135
C -1.188 -0.546 2.172 0.183 0.033 0.174
S -2.418 0.699 2.011 0.440 0.312 -0.785
C -2.142 1.480 3.564 0.584 -0.679 0.381
O -3.723 0.049 2.115 -0.916 -0.513 -0.007
S 0.982 -1.717 -1.706 0.467 0.287 0.802
C -0.270 -1.183 -2.783 -0.235 2.309 0.954
O 0.425 -2.588 -0.719 -0.197 -0.406 0.041
O 2.105 -2.121 -2.483 0.451 -0.388 -0.403
H 1.104 2.450 -1.414 0.256 -0.053 -0.286
H 2.496 2.528 -2.694 -0.489 -0.365 0.683
H 3.065 0.248 -2.226 0.097 -0.217 -0.202
H 2.294 -0.712 -0.086 -0.841 0.490 -0.654
H 0.609 -1.438 1.429 -0.620 0.597 0.180
H -1.375 -1.288 2.929 -0.005 -0.185 0.184
H -2.274 0.750 4.357 -0.005 -0.071 0.068
H -1.141 1.873 3.563 0.408 0.272 0.114
H -2.862 2.248 3.654 -0.695 0.841 0.099
H 0.139 -0.379 -3.407 -0.133 -0.364 0.039
H -1.104 -0.790 -2.180 0.313 -0.205 -0.251
H -0.578 -2.011 -3.333 -0.411 -1.404 -1.010

# C#CCCC(=O)OC(=O)CC#N

Energy above the relaxed shape: 7.128 eV

19
positions, forces
C 1.511 -3.366 2.543 0.009 -0.045 0.023
C 1.419 -2.270 2.055 -0.006 0.046 -0.028
C 1.290 -0.956 1.430 -0.002 0.019 0.001
C 0.479 -1.038 0.142 0.015 -0.027 -0.029
C 0.381 0.292 -0.534 -0.017 0.015 0.203
O 0.857 1.327 -0.168 0.026 0.035 -0.075
O -0.332 0.186 -1.706 -0.199 0.261 -0.126
C -0.797 1.337 -2.309 0.985 -0.508 -1.217
O -0.722 1.466 -3.488 -0.114 -0.018 0.114
C -1.486 2.352 -1.409 11.905 11.013 -22.015
C -1.972 1.909 -0.512 -18.423 -17.362 34.378
N -2.587 1.246 0.687 5.170 5.515 -10.067
H 1.599 -4.327 2.986 -0.005 0.004 -0.002
H 2.278 -0.549 1.219 0.002 -0.006 0.002
H 0.807 -0.264 2.120 0.002 -0.002 -0.007
H -0.536 -1.385 0.336 -0.016 0.013 -0.003
H 0.919 -1.745 -0.562 -0.001 0.008 0.014
H -0.740 3.076 -1.086 0.595 0.549 -0.415
H -2.228 2.862 -2.019 0.074 0.493 -0.752

# C=CCO/C=C\c1cccs1

Energy above the relaxed shape: 1.376 eV

21
positions, forces
C -0.176 -3.424 -2.183 -2.005 -2.229 -2.409
C 0.538 -2.485 -1.653 0.177 0.240 -0.042
C 0.554 -2.220 -0.226 1.447 -0.037 1.577
O 0.322 -0.879 0.074 -0.801 1.725 -0.253
C -0.993 -0.474 -0.170 4.354 -2.585 0.835
C -1.391 0.667 0.205 -2.952 6.758 0.400
C -0.569 1.836 0.671 -0.462 -0.675 0.862
C 0.756 1.901 1.095 -1.240 -0.585 -0.932
C 1.115 3.108 1.631 -0.283 4.354 -0.018
C 0.082 4.143 1.595 0.975 -7.830 -1.526
S -1.371 3.335 1.070 0.685 0.168 -0.284
H -0.262 -3.636 -3.286 0.467 0.398 1.308
H -0.820 -4.054 -1.590 -0.065 -0.080 0.240
H 1.132 -1.910 -2.307 0.772 0.929 -0.292
H -0.101 -2.802 0.414 -0.354 -0.633 -0.456
H 1.568 -2.399 0.164 -0.191 -0.001 -0.085
H -1.579 -1.246 -0.447 -2.112 -2.129 -1.220
H -2.483 0.979 -0.021 1.871 -0.876 0.492
H 1.451 1.125 0.914 0.373 -0.732 0.019
H 2.159 3.395 1.834 -0.668 -0.320 0.187
H 0.081 5.046 1.981 0.012 4.141 1.598

# CO[C@@H]1C[C@@H]2CCC[C@H]1C2

Energy above the relaxed shape: 0.351 eV

26
positions, forces
C 0.518 -2.965 0.013 0.880 1.182 1.116
O 0.327 -1.804 -0.760 0.145 -1.006 -0.706
C -0.683 -1.030 -0.250 -0.379 2.209 1.015
C -1.115 0.098 -1.246 -0.253 -1.083 0.053
C -0.998 1.423 -0.508 -2.064 0.773 -0.874
C 0.352 2.076 -0.686 0.494 0.294 1.032
C 1.461 1.072 -0.331 0.314 0.569 -0.583
C 1.175 0.316 0.938 1.133 -1.426 0.744
C -0.233 -0.219 1.009 -1.665 0.285 0.809
C -1.233 0.994 0.924 2.114 -0.078 0.721
H 0.899 -2.693 1.029 -0.547 -0.227 -0.497
H -0.359 -3.579 0.090 -0.567 -0.240 -0.002
H 1.311 -3.479 -0.451 0.755 -0.885 -0.616
H -1.567 -1.605 0.023 -0.010 -0.395 -0.010
H -2.145 -0.096 -1.575 0.281 0.153 0.044
H -0.469 0.008 -2.097 0.259 0.150 -0.643
H -1.828 2.117 -0.847 0.987 -0.588 0.276
H 0.505 2.446 -1.699 -0.117 0.032 -0.007
H 0.408 2.935 0.019 0.001 -0.323 -0.509
H 1.541 0.364 -1.160 0.159 0.032 0.139
H 2.421 1.597 -0.234 -0.182 -0.166 -0.167
H 1.895 -0.558 1.038 -0.652 0.993 -0.224
H 1.360 0.932 1.833 -0.133 -0.021 -0.286
H -0.375 -0.778 1.963 0.081 0.245 -0.658
H -0.968 1.789 1.636 -0.062 -0.216 -0.067
H -2.224 0.678 1.144 -0.970 -0.261 -0.099

# C=CC[SiH2]OCc1ccc(C)cc1

Energy above the relaxed shape: 0.397 eV

29
positions, forces
C -1.349 2.489 -2.420 0.240 -0.440 0.414
C -1.588 1.179 -2.607 0.223 0.826 -0.886
C -1.099 0.104 -1.718 -0.151 1.990 2.223
Si -2.532 -0.384 -0.636 -0.509 -1.180 0.150
O -2.254 -1.780 0.239 -0.158 0.516 0.235
C -1.595 -1.785 1.515 1.445 0.535 -1.410
C -0.206 -1.152 1.379 0.095 -1.398 -0.868
C 0.770 -1.834 0.605 0.589 3.455 1.760
C 2.012 -1.190 0.425 -0.328 -2.293 -1.164
C 2.292 0.046 0.925 0.766 0.925 0.645
C 3.669 0.651 0.737 -0.813 0.261 -0.519
C 1.326 0.679 1.696 0.630 0.393 -0.357
C 0.096 0.102 1.889 -0.167 -0.548 -0.147
H -1.718 3.218 -3.118 -0.121 0.165 -0.056
H -0.746 2.849 -1.575 -0.319 -0.208 -0.403
H -2.158 0.902 -3.504 0.140 -0.035 0.466
H -0.310 0.503 -1.020 -0.559 -0.410 -0.732
H -0.740 -0.740 -2.199 0.767 -1.612 -1.126
H -2.913 0.707 0.272 0.088 0.178 0.094
H -3.703 -0.734 -1.499 0.305 0.142 0.179
H -2.116 -1.222 2.245 -0.941 0.442 0.693
H -1.514 -2.817 1.812 -0.027 -0.323 0.163
H 0.571 -2.754 0.199 -0.397 -2.027 -0.885
H 2.791 -1.719 -0.147 -0.419 0.302 0.237
H 4.365 0.217 1.428 0.479 -0.341 0.157
H 4.002 0.541 -0.297 0.127 -0.243 0.219
H 3.650 1.715 0.928 -0.085 0.279 0.144
H 1.565 1.644 2.107 -0.144 0.212 0.133
H -0.643 0.640 2.415 -0.757 0.437 0.641